Computed positions (Å) and forces (kJ/mol/Å, ±0.9), distorted molecules. Atoms in the order of the SMILES, hydrogens last

O[C@@H](/C=C/Cl)c1ccc(F)cc1:

Energy above the relaxed shape: 47.6 kJ/mol

20
positions, forces
O 0.470 1.436 1.831 0.5 5.5 -34.8
C 0.528 1.307 0.418 -78.0 253.1 -98.7
C 1.952 1.043 0.029 -17.6 18.4 -10.2
C 2.932 0.925 0.915 3.9 -0.7 5.9
Cl 4.559 0.585 0.444 -2.8 0.8 0.3
C -0.383 0.206 -0.079 -10.3 29.1 -10.7
C -0.176 -1.110 0.336 7.3 0.8 5.2
C -1.010 -2.129 -0.099 -1.2 -1.8 -0.4
C -2.049 -1.810 -0.958 -3.5 -4.1 -0.9
F -2.857 -2.794 -1.385 2.5 2.6 1.6
C -2.286 -0.520 -1.389 2.1 2.2 0.2
C -1.439 0.490 -0.938 -4.9 -3.4 -1.6
H -0.456 1.459 2.084 -0.8 -0.3 -1.8
H 0.149 2.432 -0.149 102.5 -301.5 144.9
H 2.151 0.930 -1.029 -1.6 0.2 2.3
H 2.789 1.031 1.978 0.7 0.1 -0.5
H 0.646 -1.332 1.003 -1.1 -0.4 -1.4
H -0.865 -3.154 0.208 -0.2 1.7 -0.4
H -3.111 -0.317 -2.054 0.2 -0.4 -0.3
H -1.608 1.510 -1.261 2.2 -1.8 1.6

CO[C@@](O)(Cc1ccc(N)cc1)S(C)(=O)=O:

Energy above the relaxed shape: 653.5 kJ/mol

31
positions, forces
C -1.436 1.239 -2.905 637.7 -11.6 -40.1
O -1.045 0.471 -1.583 -118.9 17.1 -645.8
C -1.816 0.850 -0.568 367.8 -35.7 232.8
O -2.936 1.487 -0.777 -297.1 -978.7 325.4
C -1.804 -0.346 0.409 -147.6 101.2 -152.9
C -0.470 -0.951 0.693 -481.6 281.7 -67.4
C 0.149 -0.747 1.822 136.1 181.7 506.1
C 1.362 -1.310 2.123 168.6 149.3 614.8
C 2.054 -2.085 1.320 139.7 -586.4 -684.1
N 3.324 -2.851 1.433 -242.8 1206.9 919.8
C 1.346 -2.460 0.086 -196.0 383.8 1.1
C 0.080 -1.669 -0.220 516.4 -800.3 -508.2
S -0.561 2.162 0.111 -420.5 659.2 -15.3
C 1.076 1.972 -0.248 -99.9 -722.1 -400.7
O -0.651 2.319 1.545 -5.2 -32.8 26.9
O -1.036 3.472 -0.724 142.5 -429.0 215.1
H -2.397 1.328 -3.232 -283.0 -20.6 30.4
H -0.933 2.263 -2.792 -103.3 -131.7 -6.8
H -0.873 0.746 -3.839 -93.3 50.8 245.7
H -2.855 2.277 -1.031 149.1 981.7 -306.2
H -2.265 0.093 1.235 -72.4 6.7 183.9
H -2.510 -1.030 -0.091 30.5 -11.7 43.0
H -0.227 -0.077 2.616 -19.6 -47.2 -70.4
H 1.828 -1.188 3.262 -126.4 9.0 -287.0
H 3.404 -2.819 2.523 80.5 -107.5 -275.3
H 3.385 -3.609 1.019 14.9 -874.6 -436.9
H 1.751 -3.026 -0.768 3.9 6.3 84.4
H -0.372 -2.094 -1.208 38.7 147.8 186.2
H 1.073 1.783 -1.391 50.2 76.5 170.7
H 1.313 0.889 0.154 21.0 232.0 -27.6
H 1.563 2.773 0.077 210.0 298.0 138.3

C=CC[C@@H](Cl)CCSC:

Energy above the relaxed shape: 36.8 kJ/mol

22
positions, forces
C 0.563 2.915 -1.184 -528.5 247.2 201.3
C 0.011 2.520 -0.037 -14.8 8.8 5.1
C 0.596 1.470 0.854 -0.3 -0.9 -2.3
C -0.355 0.315 1.152 0.1 3.5 -3.5
Cl -1.713 0.901 2.184 -0.1 -0.7 -0.2
C -0.948 -0.344 -0.082 0.5 0.3 1.3
C 0.101 -0.903 -1.036 0.6 0.8 -2.8
S 1.293 -2.047 -0.302 0.5 0.9 0.8
C 0.176 -3.357 0.225 2.3 -3.6 0.5
H 1.379 2.534 -1.495 548.9 -255.7 -210.6
H 0.113 3.687 -1.788 -8.4 2.5 4.5
H -0.914 2.976 0.297 0.8 -2.0 1.7
H 1.497 1.054 0.399 1.0 -1.0 1.0
H 0.892 1.912 1.807 0.5 0.0 0.6
H 0.163 -0.421 1.760 0.4 -1.6 1.3
H -1.548 0.390 -0.624 0.2 0.4 0.6
H -1.628 -1.134 0.237 -0.3 -0.3 -0.2
H -0.393 -1.405 -1.869 -0.2 0.2 0.6
H 0.704 -0.099 -1.458 -0.8 -1.7 0.7
H -0.495 -3.023 1.013 -0.2 0.5 0.5
H 0.797 -4.162 0.612 -1.8 2.0 -1.4
H -0.400 -3.730 -0.620 -0.2 0.1 0.6

CC(=O)O[C@@H](O)/C=C/C(=O)F:

Energy above the relaxed shape: 516.6 kJ/mol

18
positions, forces
C 0.554 -0.383 3.286 98.6 -113.4 -10.6
C 1.027 -0.029 1.975 521.6 241.3 -159.8
O 2.197 0.474 1.657 -261.4 -188.9 153.4
O 0.172 -0.118 1.088 -324.8 -52.2 -284.7
C 0.660 0.290 -0.516 -1498.5 1640.6 818.5
O 1.329 -0.524 -0.849 1099.3 -1218.4 -615.9
C -0.817 0.412 -1.150 325.0 422.1 985.4
C -0.800 -0.049 -2.264 -208.7 -536.5 -960.9
C -2.050 -0.038 -3.106 30.3 272.0 339.6
O -2.065 -0.476 -4.151 -73.1 -218.0 -460.5
F -3.173 0.690 -2.649 144.4 -79.9 18.2
H 0.148 -1.336 3.435 3.3 -194.8 -60.3
H -0.293 0.121 3.497 -230.5 250.4 77.4
H 1.310 -0.262 3.956 172.2 59.4 204.2
H 0.957 1.444 -0.165 7.0 -288.2 -125.2
H 2.148 -0.316 -0.420 207.9 -64.4 58.1
H -1.560 1.081 -0.601 105.8 -126.5 -101.6
H -0.046 -0.803 -2.766 -118.2 195.5 124.8

C[C@@H]1C[C@H]1/C=C\C(F)F:

Energy above the relaxed shape: 589.6 kJ/mol

19
positions, forces
C 2.526 0.059 0.281 687.4 -174.9 34.0
C 1.334 0.712 0.595 418.6 623.8 -1239.7
C 0.619 0.509 1.578 -757.0 -258.3 1529.1
C -0.035 -0.071 0.417 -50.2 649.1 -14.4
C -1.159 0.612 -0.270 1214.4 881.5 1179.4
C -1.943 0.116 -0.956 -1305.7 -440.5 -1049.5
C -2.117 -1.267 -1.472 54.9 -42.1 643.8
F -2.008 -1.293 -2.761 -37.3 -108.3 -92.5
F -3.471 -1.677 -0.936 257.4 44.8 -193.5
H 2.947 -0.049 -0.752 -112.0 42.8 54.4
H 2.615 -0.939 0.711 -59.3 -35.0 -8.9
H 3.521 0.483 0.848 -227.0 -19.8 -101.4
H 1.285 1.809 0.103 5.1 -232.1 102.4
H 0.063 1.332 2.109 57.2 -72.7 -64.7
H 0.960 -0.243 2.454 -64.4 146.6 -197.4
H 0.159 -0.981 0.244 113.5 -648.9 -117.3
H -1.177 1.826 0.131 -25.2 -331.2 -141.2
H -2.765 0.794 -1.287 41.0 -74.5 -16.2
H -1.323 -1.888 -0.702 -211.3 50.0 -306.5

C1C[C@@H]2C[C@H](C1)[C@@H]([C@H]1CO1)C2:

Energy above the relaxed shape: 35.4 kJ/mol

27
positions, forces
C 1.733 0.833 1.142 29.9 -31.6 108.7
C 0.569 0.870 2.126 -58.3 8.3 -30.0
C -0.697 0.250 1.521 -35.6 -12.3 -12.2
C -0.457 -1.222 1.168 102.5 128.9 -114.7
C 0.495 -1.048 -0.057 43.2 158.2 175.8
C 1.865 -0.517 0.487 -32.3 14.8 -281.9
C -0.171 0.069 -0.875 -159.1 -116.0 -92.7
C -1.121 -0.535 -1.929 64.7 -36.2 163.3
C -1.345 0.102 -3.188 -98.9 -25.7 -119.4
O -0.492 -1.060 -3.094 -27.3 12.0 -9.7
C -1.025 0.851 0.128 18.1 158.6 78.2
H 1.572 1.576 0.398 -1.0 68.1 -63.0
H 2.658 1.077 1.676 -8.4 10.5 -19.2
H 0.331 1.885 2.443 16.2 15.0 -12.6
H 0.812 0.337 3.030 19.2 -38.2 40.2
H -1.524 0.345 2.230 2.1 16.1 -12.8
H -1.353 -1.694 0.860 -101.3 -50.9 -20.1
H -0.018 -1.766 1.967 43.3 -57.4 66.0
H 0.667 -1.930 -0.599 9.3 -114.3 -81.7
H 2.267 -1.249 1.118 60.7 -98.1 115.2
H 2.560 -0.471 -0.416 -64.3 12.4 108.4
H 0.537 0.681 -1.421 24.3 12.3 4.4
H -1.918 -1.161 -1.505 25.9 10.9 -20.3
H -2.297 -0.059 -3.744 83.2 13.5 47.0
H -0.825 1.011 -3.397 22.2 46.3 -19.7
H -2.108 0.833 -0.063 29.6 -41.4 -13.2
H -0.777 1.938 0.084 -7.7 -63.6 15.5